Enthalpies of homolysis of C=C(COC=CCC#N)C1CO1, computed (gas phase, 298.15 K, from a machine-learned potential, ±2 kJ/mol)

bond: radicals formed; enthalpy of homolysis (kJ/mol)
C-O: [CH2]C(=C)C1CO1 + N#CCC=C[O]; 214
C-H: C=C(COC=C[CH]C#N)C1CO1 + hydrogen atom ([H]); 342
C-H: C=C([CH]OC=CCC#N)C1CO1 + hydrogen atom ([H]); 354
C-H: C=C(COC=CCC#N)[C]1CO1 + hydrogen atom ([H]); 394
C-C: [CH]=COCC(=C)C1CO1 + [CH2]C#N; 400
C-C: C=[C]C1CO1 + [CH2]OC=CCC#N; 415
C-O: C=C(C[O])C1CO1 + [CH]=CCC#N; 430
C-H: C=C(COC=CCC#N)C1[CH]O1 + hydrogen atom ([H]); 438
C-C: [CH2]C=COCC(=C)C1CO1 + [C]#N; 440
C-C: C=[C]COC=CCC#N + [CH]1CO1; 450
C-H: C=C(CO[C]=CCC#N)C1CO1 + hydrogen atom ([H]); 457
C-H: C=C(COC=[C]CC#N)C1CO1 + hydrogen atom ([H]); 471
C-H: [CH]=C(COC=CCC#N)C1CO1 + hydrogen atom ([H]); 478